Computed bonds broken and formed (isolated molecules, 298.15 K, bond dissociation enthalpies in kJ/mol, ±2 kJ/mol)

O=C(CO)OC[N+](=O)[O-] + hydrogen bromide (Br) → O=C(Br)CO + O=[N+]([O-])CO: ΔH 35.7 kJ/mol
  broken: C-O in O=C(CO)OC[N+](=O)[O-] 416.3, Br-H in hydrogen bromide (Br) 364.7
  formed: C-Br in O=C(Br)CO 291.8, O-H in O=[N+]([O-])CO 453.5